Heats of reaction, computed (isolated molecules, 298.15 K, ±0.6 kcal/mol)

| reaction | type | reaction enthalpy (kcal/mol) |
| --- | --- | --- |
| O=[N+]([O-])C1=CC1CO + O (water) -> O=[N+]([O-])C1(O)CC1CO | addition of water to the C=C bond | -46.2 |
| O=[N+]([O-])C1=CC1CO + Cl (hydrogen chloride) -> O=[N+]([O-])C1C(Cl)C1CO | addition of hydrogen chloride to the C=C bond | -43.2 |
| O=[N+]([O-])C1=CC1CO + Cl (hydrogen chloride) -> O=[N+]([O-])C1(Cl)CC1CO | addition of hydrogen chloride to the C=C bond | -41.1 |
| O=[N+]([O-])C1=CC1CO + C (methane) -> CC1C=C1[N+](=O)[O-] + CO (methanol) | exchange of groups with methane | 5.8 |